Computed conformers (gas phase, atoms numbered as in the SMILES, hydrogens last, ±0.1 kcal/mol)

O=C(NC[C@H](CC1CCC1)B(O)O)[C@H]1C[C@H]2CCCN[C@H]2O1:

conformer: shape | energy above the lowest (kcal/mol)
1: O1-C2-N3-C4 -5°; C2-N3-C4-C5 104°; N3-C4-C5-C6 76°; C4-C5-C6-C7 -69°; C5-C6-C7-C8 -168°; hydrogen bond O12-H···O1 1.82 Å | 0.00
2: O1-C2-N3-C4 4°; C2-N3-C4-C5 -161°; N3-C4-C5-C6 -169°; C4-C5-C6-C7 -59°; C5-C6-C7-C8 -171°; C15 on C16 axial; O22 on C21 equatorial | 3.39
3: O1-C2-N3-C4 9°; C2-N3-C4-C5 68°; N3-C4-C5-C6 179°; C4-C5-C6-C7 67°; C5-C6-C7-C8 72°; C15 on C16 axial; O22 on C21 equatorial; hydrogen bond O13-H···N20 2.04 Å | 5.27
4: O1-C2-N3-C4 -8°; C2-N3-C4-C5 -105°; N3-C4-C5-C6 60°; C4-C5-C6-C7 165°; C5-C6-C7-C8 -52°; C15 on C16 axial; O22 on C21 equatorial; hydrogen bond N3-H···O22 2.15 Å; hydrogen bond N20-H···O12 2.24 Å | 6.79
5: O1-C2-N3-C4 -5°; C2-N3-C4-C5 -130°; N3-C4-C5-C6 180°; C4-C5-C6-C7 68°; C5-C6-C7-C8 72°; C15 on C16 axial; O22 on C21 equatorial; hydrogen bond N3-H···O22 2.14 Å | 7.43

O=C(NC[C@H](CC1CCC1)B(O)O)[C@H]1C[C@H]2CCCN[C@@H]2O1:

1: O1-C2-N3-C4 6°; C2-N3-C4-C5 91°; N3-C4-C5-C6 -176°; C4-C5-C6-C7 69°; C5-C6-C7-C8 -77°; C15 on C16 equatorial; O22 on C21 equatorial | 0.00
2: O1-C2-N3-C4 -6°; C2-N3-C4-C5 -83°; N3-C4-C5-C6 -174°; C4-C5-C6-C7 173°; C5-C6-C7-C8 -172°; C15 on C16 equatorial; O22 on C21 equatorial | 0.93
3: O1-C2-N3-C4 -10°; C2-N3-C4-C5 -106°; N3-C4-C5-C6 60°; C4-C5-C6-C7 177°; C5-C6-C7-C8 -180°; C15 on C16 equatorial; O22 on C21 equatorial; hydrogen bond N3-H···O22 2.10 Å | 1.94
4: O1-C2-N3-C4 -3°; C2-N3-C4-C5 -75°; N3-C4-C5-C6 -51°; C4-C5-C6-C7 -56°; C5-C6-C7-C8 -171°; C15 on C16 equatorial; O22 on C21 equatorial; hydrogen bond N3-H···O22 2.11 Å | 2.64

O=C(NC[C@H](CC1CCC1)B(O)O)[C@H]1C[C@@H]2CCCN[C@@H]2O1:

1: O1-C2-N3-C4 2°; C2-N3-C4-C5 -105°; N3-C4-C5-C6 180°; C4-C5-C6-C7 63°; C5-C6-C7-C8 71°; hydrogen bond O13-H···O1 1.85 Å | 0.00
2: O1-C2-N3-C4 3°; C2-N3-C4-C5 -105°; N3-C4-C5-C6 180°; C4-C5-C6-C7 174°; C5-C6-C7-C8 -62°; hydrogen bond O13-H···O1 1.86 Å | 0.48
3: O1-C2-N3-C4 -3°; C2-N3-C4-C5 -109°; N3-C4-C5-C6 62°; C4-C5-C6-C7 63°; C5-C6-C7-C8 72° | 3.34
4: O1-C2-N3-C4 1°; C2-N3-C4-C5 -144°; N3-C4-C5-C6 -57°; C4-C5-C6-C7 -55°; C5-C6-C7-C8 -169° | 4.78
5: O1-C2-N3-C4 -4°; C2-N3-C4-C5 -74°; N3-C4-C5-C6 -53°; C4-C5-C6-C7 -57°; C5-C6-C7-C8 -65° | 5.87